Reaction thermochemistry (computed, isolated molecules, 298.15 K, ±0.5 to 1 kcal/mol)

| reaction | type | ΔH (kcal/mol) | Gibbs energy of reaction (kcal/mol) |
| --- | --- | --- | --- |
| COC(=O)C1CC(CO)OC1=O → C=C1CC(C(=O)OC)C(=O)O1 + O | loss of water | 9.2 | -2.2 |
| COC(=O)C1CC(CO)OC1=O + ClCl → COC(=O)C1C(=O)OC(CO)C1Cl + Cl | chlorination of a saturated carbon | -27.9 | -27.3 |
| COC(=O)C1CC(CO)OC1=O + O → CO + O=C(O)C1CC(CO)OC1=O | hydrolysis of the C(=O)-O bond | 4.8 | 4.0 |
| COC(=O)C1CC(CO)OC1=O → COC(=O)C1CC(C=O)OC1=O + [H][H] | loss of hydrogen from the alcohol | 21.9 | 13.3 |
| COC(=O)C1CC(CO)OC1=O + C → CC1CC(CO)OC1=O + COC=O | exchange of groups with methane | 6.3 | 4.2 |
| COC(=O)C1CC(CO)OC1=O + C → CO + COC(=O)C1CC(C)OC1=O | exchange of groups with methane | 6.1 | 3.9 |
| COC(=O)C1CC(CO)OC1=O + ClCl → O=C(OCCl)C1CC(CO)OC1=O + Cl | chlorination of a saturated carbon | -27.3 | -26.4 |
| CC(=O)Nc1cc(N(C)C)c(NC(C)=O)o1 + ClCl → CC(=O)Nc1oc(NC(=O)CCl)cc1N(C)C + Cl | chlorination of a saturated carbon | -26.5 | -25.1 |
| CC(=O)Nc1cc(N(C)C)c(NC(C)=O)o1 + ClCl → CC(=O)Nc1oc(NC(C)=O)c(N(C)C)c1Cl + Cl | chlorination of the aromatic ring | -22.7 | -22.6 |
| CC(=O)Nc1cc(N(C)C)c(NC(C)=O)o1 + O → CC(=O)Nc1oc(N)cc1N(C)C + CC(=O)O | hydrolysis of the C(=O)-N bond | 2.2 | 0.7 |
| CC(=O)Nc1cc(N(C)C)c(NC(C)=O)o1 + ClCl → CC(=O)Nc1cc(N(C)C)c(NC(=O)CCl)o1 + Cl | chlorination of a saturated carbon | -22.4 | -21.3 |
| CC(=O)Nc1cc(N(C)C)c(NC(C)=O)o1 + C → CC + CC(=O)Nc1cc(N(C)C)c(NC=O)o1 | exchange of groups with methane | 10.0 | 9.1 |
| CC(=O)Nc1cc(N(C)C)c(NC(C)=O)o1 + O → CC(=O)Nc1cc(N(C)C)c(N)o1 + CC(=O)O | hydrolysis of the C(=O)-N bond | 3.5 | 1.6 |
| CC(=O)Nc1cc(N(C)C)c(NC(C)=O)o1 + O[N+](=O)[O-] → CC(=O)Nc1oc(NC(C)=O)c([N+](=O)[O-])c1N(C)C + O | nitration of the aromatic ring with nitric acid | -24.8 | -22.8 |
| COC(=S)Cc1ccc(C#N)cc1 + ClCl → COC(=S)Cc1ccc(C#N)cc1Cl + Cl | chlorination of the aromatic ring | -27.8 | -27.0 |
| COC(=S)Cc1ccc(C#N)cc1 + ClCl → N#Cc1ccc(CC(=S)OCCl)cc1 + Cl | chlorination of a saturated carbon | -27.1 | -26.2 |
| COC(=S)Cc1ccc(C#N)cc1 + C → CCc1ccc(C#N)cc1 + COC=S | exchange of groups with methane | 7.8 | 5.2 |
| COC(=S)Cc1ccc(C#N)cc1 + C → C#N + COC(=S)Cc1ccc(C)cc1 | exchange of groups with methane | 9.0 | 7.8 |
| COC(=S)Cc1ccc(C#N)cc1 + O[N+](=O)[O-] → COC(=S)Cc1ccc(C#N)c([N+](=O)[O-])c1 + O | nitration of the aromatic ring with nitric acid | -23.6 | -21.8 |
| COC(=S)Cc1ccc(C#N)cc1 + ClCl → COC(=S)Cc1ccc(C#N)c(Cl)c1 + Cl | chlorination of the aromatic ring | -27.3 | -26.6 |
| COC(=S)Cc1ccc(C#N)cc1 + O → COC(=S)Cc1ccc(C(N)=O)cc1 | addition of water to the C≡N bond | -17.5 | -6.1 |
| COC(=S)Cc1ccc(C#N)cc1 + O[N+](=O)[O-] → COC(=S)Cc1ccc(C#N)cc1[N+](=O)[O-] + O | nitration of the aromatic ring with nitric acid | -25.9 | -23.8 |
| Cc1ccc([N+](=O)[O-])cc1 + ClCl → O=[N+]([O-])c1ccc(CCl)cc1 + Cl | chlorination of a saturated carbon | -26.0 | -25.0 |
| Cc1ccc([N+](=O)[O-])cc1 + 3 [H][H] → Cc1ccc(N)cc1 + 2 O | reduction of the nitro group with hydrogen | -108.0 | -104.8 |
| Cc1ccc([N+](=O)[O-])cc1 + ClCl → Cc1ccc([N+](=O)[O-])cc1Cl + Cl | chlorination of the aromatic ring | -28.8 | -27.6 |
| Cc1ccc([N+](=O)[O-])cc1 + O[N+](=O)[O-] → Cc1ccc([N+](=O)[O-])c([N+](=O)[O-])c1 + O | nitration of the aromatic ring with nitric acid | -19.3 | -17.8 |
| Cc1ccc([N+](=O)[O-])cc1 + O[N+](=O)[O-] → Cc1ccc([N+](=O)[O-])cc1[N+](=O)[O-] + O | nitration of the aromatic ring with nitric acid | -25.6 | -23.4 |
| Cc1ccc([N+](=O)[O-])cc1 + ClCl → Cc1ccc([N+](=O)[O-])c(Cl)c1 + Cl | chlorination of the aromatic ring | -22.2 | -21.7 |
| CN(C)CCCCl + C → CCCl + CCN(C)C | exchange of groups with methane | 3.4 | 1.3 |
| CN(C)CCCCl + ClCl → CN(C)CCC(Cl)Cl + Cl | chlorination of a saturated carbon | -28.0 | -27.3 |
| CN(C)CCCCl + ClCl → CN(C)CC(Cl)CCl + Cl | chlorination of a saturated carbon | -28.8 | -28.3 |
| CN(C)CCCCl + C → CCCCl + CN(C)C | exchange of groups with methane | 4.1 | 2.7 |
| CN(C)CCCCl → C=CCN(C)C + Cl | loss of hydrogen chloride | 15.2 | 4.5 |
| CN(C)CCCCl + O → CN(C)CCCO + Cl | exchange of chlorine for hydroxyl | 3.8 | 5.0 |
| CC(=O)C1CC(=O)N(c2ccccc2)C1 + NO → CC(=NO)C1CC(=O)N(c2ccccc2)C1 + O | oxime formation | -11.2 | -9.6 |
| CC(=O)C1CC(=O)N(c2ccccc2)C1 + ClCl → CC(=O)C1CC(=O)N(c2cccc(Cl)c2)C1 + Cl | chlorination of the aromatic ring | -29.3 | -28.7 |
| CC(=O)C1CC(=O)N(c2ccccc2)C1 + ClCl → CC(=O)C1CC(=O)N(c2ccc(Cl)cc2)C1 + Cl | chlorination of the aromatic ring | -29.2 | -28.7 |
| CC(=O)C1CC(=O)N(c2ccccc2)C1 + ClCl → CC(=O)C1CN(c2ccccc2)C(=O)C1Cl + Cl | chlorination of a saturated carbon | -27.0 | -26.0 |
| CC(=O)C1CC(=O)N(c2ccccc2)C1 + CN → CN=C(C)C1CC(=O)N(c2ccccc2)C1 + O | imine formation with methylamine | -1.4 | -0.1 |
| CC(=O)C1CC(=O)N(c2ccccc2)C1 + ClCl → O=C(CCl)C1CC(=O)N(c2ccccc2)C1 + Cl | chlorination of a saturated carbon | -24.6 | -23.6 |
| CC(=O)C1CC(=O)N(c2ccccc2)C1 + O → CC(O)(O)C1CC(=O)N(c2ccccc2)C1 | hydration of the carbonyl group | -6.8 | 6.0 |
| CC(=O)C1CC(=O)N(c2ccccc2)C1 + CO → COC(C)(O)C1CC(=O)N(c2ccccc2)C1 | addition of methanol to the carbonyl group | -10.2 | 4.2 |
| COc1cccc(C=CCC=O)c1 + C#N → COc1cccc(C=CCC(O)C#N)c1 | addition of hydrogen cyanide to the carbonyl group | -14.8 | -3.1 |
| COc1cccc(C=CCC=O)c1 + Br → COc1cccc(CC(Br)CC=O)c1 | addition of hydrogen bromide to the C=C bond | -15.4 | -3.5 |
| COc1cccc(C=CCC=O)c1 + Br → COc1cccc(C(Br)CCC=O)c1 | addition of hydrogen bromide to the C=C bond | -16.0 | -4.4 |
| COc1cccc(C=CCC=O)c1 + O → COc1cccc(CC(O)CC=O)c1 | addition of water to the C=C bond | -10.3 | 2.1 |
| COc1cccc(C=CCC=O)c1 + CN → CN=CCC=Cc1cccc(OC)c1 + O | imine formation with methylamine | -4.9 | -3.4 |
| COc1cccc(C=CCC=O)c1 + OO → COc1cccc(C=CCC(=O)O)c1 + O | oxidation of the C(=O)-H group with hydrogen peroxide | -88.7 | -87.1 |
| COc1cccc(C=CCC=O)c1 + ClCl → O=CCC=Cc1cccc(OCCl)c1 + Cl | chlorination of a saturated carbon | -29.9 | -29.2 |
| COc1cccc(C=CCC=O)c1 + O → COc1cccc(C(O)CCC=O)c1 | addition of water to the C=C bond | -9.5 | 2.4 |
| C=CC(C)CN(C)C + ClCl → C=CC(C)CN(C)CCl + Cl | chlorination of a saturated carbon | -35.1 | -34.3 |
| C=CC(C)CN(C)C + Cl → CC(CCCl)CN(C)C | addition of hydrogen chloride to the C=C bond | -15.3 | -3.9 |
| C=CC(C)CN(C)C + [H][H] → CCC(C)CN(C)C | hydrogenation of the C=C bond | -29.8 | -21.1 |
| C=CC(C)CN(C)C + O → CC(O)C(C)CN(C)C | addition of water to the C=C bond | -15.6 | -3.4 |
| C=CC(C)CN(C)C + C=CC=C → CC(CN(C)C)C1CC=CCC1 | Diels-Alder reaction with 1,3-butadiene | -37.7 | -22.4 |
| C=CC(C)CN(C)C + C → C=CC(C)C + CN(C)C | exchange of groups with methane | 3.5 | 2.2 |
| C=CC(C)CN(C)C + ClCl → C=CC(C)C(Cl)N(C)C + Cl | chlorination of a saturated carbon | -35.3 | -34.2 |
| C=CC(C)CN(C)C + BrBr → CC(CN(C)C)C(Br)CBr | addition of bromine to the C=C bond | -31.5 | -19.4 |
| N#CC(Cl)Cc1ccco1 + O[N+](=O)[O-] → N#CC(Cl)Cc1cc([N+](=O)[O-])co1 + O | nitration of the aromatic ring with nitric acid | -26.0 | -24.4 |
| N#CC(Cl)Cc1ccco1 + ClCl → N#CC(Cl)(Cl)Cc1ccco1 + Cl | chlorination of a saturated carbon | -22.0 | -21.0 |
| N#CC(Cl)Cc1ccco1 + ClCl → N#CC(Cl)C(Cl)c1ccco1 + Cl | chlorination of a saturated carbon | -25.5 | -24.7 |
| N#CC(Cl)Cc1ccco1 + C → C#N + CC(Cl)Cc1ccco1 | exchange of groups with methane | 1.5 | 1.2 |
| N#CC(Cl)Cc1ccco1 + O → N#CC(O)Cc1ccco1 + Cl | exchange of chlorine for hydroxyl | 1.8 | 2.8 |
| N#CC(Cl)Cc1ccco1 + O[N+](=O)[O-] → N#CC(Cl)Cc1occc1[N+](=O)[O-] + O | nitration of the aromatic ring with nitric acid | -27.6 | -25.7 |
| N#CC(Cl)Cc1ccco1 + O → NC(=O)C(Cl)Cc1ccco1 | addition of water to the C≡N bond | -22.6 | -11.1 |
| N#CC(Cl)Cc1ccco1 + ClCl → N#CC(Cl)Cc1occc1Cl + Cl | chlorination of the aromatic ring | -26.2 | -25.4 |
| COC(O)C(=O)OCCN + O → COC(O)C(=O)O + NCCO | hydrolysis of the C(=O)-O bond | 2.8 | 1.6 |
| COC(O)C(=O)OCCN → COC(=O)C(=O)OCCN + [H][H] | loss of hydrogen from the alcohol | 8.4 | -0.4 |
| COC(O)C(=O)OCCN + C → COC(C)O + NCCOC=O | exchange of groups with methane | 4.0 | 1.8 |
| COC(O)C(=O)OCCN + C → CCN + COC(=O)C(O)OC | exchange of groups with methane | 5.2 | 2.8 |
| COC(O)C(=O)OCCN + ClCl → COC(O)(Cl)C(=O)OCCN + Cl | chlorination of a saturated carbon | -31.9 | -31.0 |
| COC(O)C(=O)OCCN + ClCl → COC(O)C(=O)OC(Cl)CN + Cl | chlorination of a saturated carbon | -30.8 | -29.9 |
| CN(C)CC=C=O + ClCl → CN(C)C(Cl)C=C=O + Cl | chlorination of a saturated carbon | -33.3 | -32.8 |
| CN(C)CC=C=O + ClCl → CN(CCl)CC=C=O + Cl | chlorination of a saturated carbon | -34.7 | -34.1 |
| CN(C)CC=C=O + C → CC=C=O + CN(C)C | exchange of groups with methane | 4.6 | 3.2 |
| CN(C)CC=C=O + C → C=C=O + CCN(C)C | exchange of groups with methane | 2.1 | 1.0 |
| CC(=O)NCOC(=O)c1cccc(C(C)=O)c1 + O[N+](=O)[O-] → CC(=O)NCOC(=O)c1cccc(C(C)=O)c1[N+](=O)[O-] + O | nitration of the aromatic ring with nitric acid | -17.5 | -15.7 |
| CC(=O)NCOC(=O)c1cccc(C(C)=O)c1 + C → CC(=O)NCOC(=O)c1cccc(C)c1 + CC=O | exchange of groups with methane | 9.9 | 6.9 |
| CC(=O)NCOC(=O)c1cccc(C(C)=O)c1 + ClCl → CC(=O)NC(Cl)OC(=O)c1cccc(C(C)=O)c1 + Cl | chlorination of a saturated carbon | -25.8 | -25.5 |
| CC(=O)NCOC(=O)c1cccc(C(C)=O)c1 + O[N+](=O)[O-] → CC(=O)NCOC(=O)c1cc(C(C)=O)ccc1[N+](=O)[O-] + O | nitration of the aromatic ring with nitric acid | -22.1 | -20.2 |
| CC(=O)NCOC(=O)c1cccc(C(C)=O)c1 + O → CC(=O)NCO + CC(=O)c1cccc(C(=O)O)c1 | hydrolysis of the C(=O)-O bond | 3.0 | 0.9 |
| CC(=O)NCOC(=O)c1cccc(C(C)=O)c1 + O → CC(=O)NCOC(=O)c1cccc(C(C)(O)O)c1 | hydration of the carbonyl group | -3.1 | 8.9 |
| CC(=O)NCOC(=O)c1cccc(C(C)=O)c1 + C → CC + CC(=O)c1cccc(C(=O)OCNC=O)c1 | exchange of groups with methane | 10.1 | 9.8 |
| CC(=O)NCOC(=O)c1cccc(C(C)=O)c1 + ClCl → CC(=O)c1cccc(C(=O)OCNC(=O)CCl)c1 + Cl | chlorination of a saturated carbon | -25.3 | -23.8 |